Computed geometry and vibrations (gas phase, Å, at the energy minimum)

NC(=O)c1ccccc1O[C@@H](N)[C@H]1NC[C@@H]2CCCC[C@H]2C[C@@H]1O, C18H27N3O3:

51
C18H27N3O3
H 3.172 1.737 5.350
C 0.246 -0.238 1.737
H -0.489 -0.040 -6.205
H -0.921 -0.130 -0.040
H 0.840 -2.453 0.665
C 0.650 0.711 -1.787
N -2.195 2.221 2.277
H -0.878 -2.492 -5.860
C 2.165 1.860 4.978
C -0.161 -1.601 -2.565
H 1.638 -0.614 -3.135
C 0.021 0.367 -4.149
H 1.200 -0.645 2.080
H -1.182 -1.335 -2.264
C 0.514 -2.376 -1.431
H -0.609 -0.858 3.476
C 1.184 2.439 5.778
C -1.865 2.438 3.578
C 1.853 1.447 3.691
C -0.253 -2.506 -3.796
H 1.596 -2.272 -1.526
C -0.848 -1.808 -5.010
H 1.421 2.766 6.780
O -2.688 2.805 4.397
C -0.437 2.192 3.988
N 1.119 0.214 -0.494
H -0.990 0.715 -3.911
N -0.807 -0.856 2.484
C -0.099 2.601 5.282
H -0.881 3.045 5.880
C -0.048 -0.560 -5.353
H -1.368 -2.376 1.148
H -3.102 2.547 1.995
C 0.605 -0.317 -2.911
H 0.965 -0.851 -5.647
H -1.679 -0.359 2.340
O 0.296 1.207 1.906
H -0.356 1.151 -1.688
H -0.837 -3.391 -3.538
H 0.610 1.257 -4.385
H 0.757 -2.856 -4.042
H 1.321 1.516 -2.092
H 0.281 -3.438 -1.530
H 1.402 1.015 0.053
H -1.470 2.082 1.596
C 0.108 -2.003 -0.018
O -1.172 -2.567 0.223
H 2.606 1.010 3.050
C 0.083 -0.488 0.246
H -1.883 -1.525 -4.794
C 0.561 1.612 3.197

Frequencies (harmonic, cm-1): 17, 29, 38, 56, 66, 85, 101, 110, 133, 142, 180, 210, 240, 263, 279, 289, 303, 329, 330, 346, 355, 374, 383, 412, 426, 436, 446, 456, 474, 486, 496, 530, 541, 559, 567, 585, 605, 614, 644, 646, 662, 728, 740, 769, 784, 806, 830, 841, 859, 862, 873, 885, 901, 910, 916, 953, 964, 975, 983, 988, 1012, 1025, 1034, 1054, 1058, 1066, 1092, 1095, 1106, 1123, 1124, 1133, 1145, 1158, 1160, 1168, 1175, 1182, 1199, 1214, 1233, 1242, 1244, 1261, 1281, 1288, 1294, 1300, 1311, 1320, 1323, 1325, 1351, 1355, 1373, 1382, 1382, 1385, 1390, 1394, 1395, 1404, 1412, 1422, 1439, 1453, 1476, 1485, 1488, 1490, 1493, 1496, 1507, 1516, 1529, 1607, 1621, 1650, 1670, 1747, 2922, 2928, 2978, 2989, 2996, 3004, 3010, 3018, 3022, 3043, 3055, 3062, 3066, 3068, 3073, 3078, 3090, 3185, 3197, 3207, 3217, 3497, 3541, 3570, 3588, 3714, 3746
Zero-point energy: 1171 kJ/mol
Entropy at 298.15 K (vibrations below 60 cm^-1 counted as 60): 636.0 J/(mol K)
Rotational constants (GHz): 0.540, 0.106, 0.104

C#CC[C@@H](NBr)C(=O)O, C5H6BrNO2:

15
C5H6BrNO2
C 1.068 1.648 -1.767
C -0.278 1.174 0.482
H -1.126 -0.540 1.468
C 0.470 1.480 -0.734
H -1.265 1.635 0.431
O 1.079 -2.228 0.593
C -0.437 -0.339 0.647
H 0.317 -2.431 0.024
N -0.944 -1.041 -0.535
H 0.242 1.566 1.354
H 1.614 1.832 -2.660
H -0.521 -0.611 -1.358
O 1.675 -0.443 1.780
C 0.894 -0.990 1.057
Br -2.788 -0.712 -0.783

Frequencies (harmonic, cm-1): 47, 71, 84, 138, 194, 229, 296, 341, 378, 472, 571, 606, 650, 672, 679, 743, 779, 823, 889, 956, 1006, 1068, 1135, 1216, 1247, 1274, 1320, 1362, 1405, 1420, 1471, 1849, 2175, 3068, 3077, 3124, 3436, 3459, 3616
Zero-point energy: 283 kJ/mol
Entropy at 298.15 K (vibrations below 60 cm^-1 counted as 60): 415.6 J/(mol K)
Rotational constants (GHz): 1.595, 0.704, 0.563

C=C[C@@H](S/C=C\C(=O)OC)C(C)(C)C, C11H18O2S:

32
C11H18O2S
H 1.016 -0.782 -1.816
H 0.561 0.127 3.874
H 1.292 -1.237 0.565
O 0.407 3.111 -3.819
H 0.160 4.863 -4.779
C -0.134 -0.956 2.144
C -0.505 -2.155 -0.084
H -1.181 4.439 -3.678
H 1.207 0.760 -3.654
H 1.217 -2.583 2.640
H -0.446 -3.927 -1.227
H -1.810 -0.563 3.435
C -0.103 4.446 -3.813
H 1.800 -0.104 2.637
S -0.130 0.544 -0.184
C 0.615 0.219 -1.710
H -2.265 -1.371 1.939
C 0.110 -3.165 -0.700
C 0.215 -1.065 0.638
H -1.586 -2.079 -0.122
H 0.350 5.022 -3.010
C 0.719 1.073 -2.744
O -0.400 2.901 -1.728
C -1.607 -0.614 2.365
H 0.536 1.106 2.405
C 0.182 2.429 -2.680
C 0.742 0.112 2.799
C 0.173 -2.304 2.797
H -0.453 -3.097 2.392
H -0.003 -2.241 3.871
H 1.189 -3.258 -0.683
H -1.869 0.350 1.929

Frequencies (harmonic, cm-1): 29, 42, 54, 70, 91, 100, 146, 152, 176, 206, 217, 236, 261, 267, 278, 303, 327, 352, 359, 386, 387, 412, 441, 506, 570, 649, 680, 721, 764, 809, 815, 816, 917, 935, 952, 954, 957, 958, 965, 993, 1021, 1046, 1052, 1055, 1153, 1186, 1190, 1192, 1219, 1253, 1260, 1267, 1280, 1316, 1337, 1402, 1404, 1408, 1434, 1460, 1479, 1486, 1490, 1491, 1496, 1509, 1511, 1512, 1523, 1620, 1680, 1753, 3027, 3030, 3034, 3039, 3063, 3100, 3104, 3108, 3115, 3119, 3122, 3139, 3143, 3163, 3171, 3177, 3218, 3234
Zero-point energy: 711 kJ/mol
Entropy at 298.15 K (vibrations below 60 cm^-1 counted as 60): 548.9 J/(mol K)
Rotational constants (GHz): 1.293, 0.275, 0.244

CCc1ccc(N(C(=O)OC)S(=O)(=O)c2nn[nH]n2)[nH]1, C9H12N6O4S:

32
C9H12N6O4S
H 0.977 3.769 -2.540
H 2.400 -3.878 1.909
N -2.629 0.055 -0.428
H 2.069 2.448 -3.044
N -4.551 0.844 -0.642
C -0.162 2.240 -0.774
H 3.141 -1.413 1.733
C 1.846 0.370 1.367
H 3.273 -3.607 0.402
O -1.076 2.909 -1.178
H 0.311 2.332 -3.338
O 0.991 2.035 -1.398
O -1.775 3.145 1.625
N -0.192 1.550 0.448
C -2.806 1.155 0.338
H 0.228 -3.535 0.706
C 2.333 -3.958 0.825
H 1.094 -3.266 -0.791
N -4.012 1.680 0.226
S -1.542 1.769 1.409
C 1.084 2.696 -2.668
H -5.494 0.947 -0.981
N -3.762 -0.127 -1.056
C 1.162 -3.145 0.293
O -1.411 0.843 2.474
N 0.315 -0.798 0.245
C 2.245 -0.992 1.311
H -0.569 -1.007 -0.192
H 2.364 1.193 1.826
H 2.218 -5.009 0.568
C 1.277 -1.694 0.624
C 0.654 0.448 0.704

Frequencies (harmonic, cm-1): 33, 35, 44, 54, 61, 82, 89, 112, 142, 149, 165, 167, 189, 212, 270, 278, 289, 315, 333, 356, 366, 395, 422, 445, 516, 572, 578, 628, 636, 637, 654, 685, 732, 757, 779, 784, 787, 808, 855, 918, 949, 968, 1021, 1027, 1056, 1059, 1070, 1098, 1116, 1122, 1140, 1188, 1191, 1213, 1222, 1229, 1254, 1271, 1297, 1304, 1329, 1343, 1367, 1416, 1429, 1454, 1459, 1469, 1482, 1498, 1500, 1506, 1509, 1514, 1516, 1557, 1641, 1798, 3025, 3046, 3056, 3071, 3123, 3128, 3156, 3189, 3254, 3269, 3598, 3647
Zero-point energy: 625 kJ/mol
Entropy at 298.15 K (vibrations below 60 cm^-1 counted as 60): 599.4 J/(mol K)
Rotational constants (GHz): 0.447, 0.244, 0.214

CCc1ccc2nc(CN)[nH]c2c1, C10H13N3:

26
C10H13N3
H -0.020 -1.672 -1.995
H 2.249 -3.635 -3.482
C -2.702 2.963 1.136
H -2.636 1.503 2.715
C 1.169 0.725 1.592
H 2.053 0.956 2.169
C -1.166 0.102 0.090
C -0.076 1.215 1.947
C 2.651 -2.177 -2.106
H 2.966 -1.528 -2.924
H -1.897 3.586 1.523
H 1.680 -3.974 -2.000
H -0.168 1.846 2.822
N 2.351 -0.725 -0.100
C 1.865 -1.366 -1.130
N 1.805 -3.228 -2.672
N 0.517 -1.205 -1.287
C 0.089 -0.385 -0.265
H -2.054 -0.139 -0.480
H 3.552 -2.527 -1.600
H -2.659 3.003 0.048
C -1.242 0.916 1.213
C -2.555 1.524 1.627
H -3.375 0.919 1.237
H -3.651 3.393 1.458
C 1.252 -0.090 0.463

Frequencies (harmonic, cm-1): 33, 67, 82, 136, 176, 219, 246, 255, 304, 318, 370, 416, 438, 481, 520, 553, 614, 658, 674, 713, 764, 778, 792, 834, 850, 866, 872, 945, 965, 988, 992, 1014, 1077, 1080, 1093, 1144, 1161, 1179, 1225, 1246, 1278, 1303, 1311, 1330, 1362, 1377, 1410, 1411, 1458, 1487, 1496, 1503, 1508, 1512, 1533, 1594, 1628, 1665, 1678, 3036, 3041, 3041, 3081, 3082, 3115, 3118, 3170, 3176, 3206, 3512, 3601, 3663
Zero-point energy: 579 kJ/mol
Entropy at 298.15 K (vibrations below 60 cm^-1 counted as 60): 448.7 J/(mol K)
Rotational constants (GHz): 2.316, 0.402, 0.356

C=C[C@H](C[C@H](C=C)C(=C)C)OC(F)(F)F, C11H15F3O:

30
C11H15F3O
C 2.133 0.868 -0.686
H 1.710 2.835 1.144
H 2.983 1.409 -0.278
H -1.268 1.385 -0.271
H 2.184 0.904 -1.775
C 0.803 2.425 0.720
F 0.945 -2.720 2.482
H -1.499 -0.943 -1.086
F 1.640 -2.726 0.454
H 0.386 -0.674 1.294
H -2.515 0.596 3.151
C -0.439 0.915 -0.808
H -0.508 2.435 -2.383
C -0.617 0.573 -3.317
C -0.531 1.359 -2.245
C -0.561 -0.599 -0.645
H 0.248 -1.106 -1.172
O -0.540 -2.486 0.840
H -0.639 -0.505 -3.243
F 0.450 -4.370 1.186
C -1.632 0.270 2.622
H 2.227 -0.180 -0.396
H -0.677 0.649 2.960
C -1.713 -0.567 1.591
H -0.673 0.999 -4.308
C 0.595 -3.057 1.234
C -0.525 -1.028 0.812
C 0.841 1.455 -0.197
H -0.139 2.831 1.064
H -2.672 -0.947 1.257

Frequencies (harmonic, cm-1): 22, 37, 57, 71, 75, 91, 95, 137, 167, 180, 201, 246, 299, 304, 314, 352, 403, 442, 455, 472, 493, 550, 573, 616, 633, 666, 683, 719, 735, 794, 885, 888, 920, 938, 948, 957, 972, 997, 1015, 1024, 1031, 1038, 1057, 1073, 1116, 1137, 1170, 1185, 1232, 1278, 1281, 1307, 1315, 1324, 1328, 1332, 1365, 1376, 1408, 1417, 1456, 1456, 1471, 1487, 1500, 1511, 1686, 1699, 1700, 3030, 3032, 3049, 3087, 3094, 3104, 3130, 3138, 3144, 3147, 3156, 3162, 3227, 3240, 3243
Zero-point energy: 635 kJ/mol
Entropy at 298.15 K (vibrations below 60 cm^-1 counted as 60): 541.2 J/(mol K)
Rotational constants (GHz): 0.813, 0.374, 0.343